## Acidities of CCC1COC(CN)C1 (computed, gas phase, 298.15 K, machine-learned potential, ±2 kJ/mol)

| ion formed | atom | deprotonation enthalpy (kJ/mol) |
| --- | --- | --- |
| CCC1COC(C[NH-])C1 | N | 1649 |